Computed positions (bohr), relaxed molecules. Atoms in the order of the SMILES, hydrogens last

C=CO[C@H](/C=C/OC(C)=O)[C@H]1CO1:

25
C=CO[C@H](/C=C/OC(C)=O)[C@H]1CO1
C 1.444 3.595 -4.454
C 3.362 2.508 -3.238
O 3.446 0.165 -2.184
C 1.378 -1.482 -2.643
C -0.802 -1.074 -0.886
C -0.750 0.602 0.977
O -2.837 0.840 2.523
C -2.683 2.553 4.439
C -5.113 2.604 5.888
O -0.850 3.819 4.857
C 2.482 -4.111 -2.448
C 2.413 -5.557 -0.104
O 0.712 -6.112 -2.144
H -0.377 2.715 -4.698
H 1.720 5.469 -5.201
H 5.145 3.459 -2.956
H 0.738 -1.218 -4.595
H -2.448 -2.248 -1.172
H 0.808 1.843 1.405
H -5.632 0.698 6.448
H -6.606 3.329 4.674
H -4.901 3.808 7.531
H 3.981 -4.489 -3.790
H 1.529 -4.735 1.546
H 3.839 -6.982 0.226

C=C[C@@H]1CC[C@@H](C)CC1:

25
C=C[C@@H]1CC[C@@H](C)CC1
C -3.043 3.267 -5.510
C -3.132 2.350 -3.167
C -0.980 1.087 -1.838
C -1.637 -1.651 -1.174
C 0.500 -2.940 0.265
C 1.212 -1.503 2.660
C 3.379 -2.789 4.040
C 1.864 1.228 2.003
C -0.260 2.533 0.561
H -4.663 4.166 -6.368
H -1.336 3.138 -6.629
H -4.874 2.510 -2.090
H 0.656 1.073 -3.107
H -2.083 -2.694 -2.896
H -3.350 -1.653 -0.010
H -0.029 -4.878 0.739
H 2.169 -3.060 -0.954
H -0.446 -1.478 3.902
H 3.875 -1.775 5.763
H 5.056 -2.851 2.840
H 2.895 -4.725 4.552
H 2.307 2.278 3.725
H 3.581 1.236 0.844
H -1.931 2.668 1.777
H 0.277 4.463 0.071

CC(C)c1cc([S@](C)=O)no1:

22
CC(C)c1cc([S@](C)=O)no1
C -2.075 -0.242 4.824
C -1.697 -2.174 2.727
C -4.188 -3.450 2.009
C -0.520 -0.964 0.471
C 0.089 1.458 -0.131
C 1.152 1.220 -2.576
S 2.213 3.807 -4.474
C 5.235 2.452 -5.203
O 2.617 5.922 -2.694
N 1.179 -1.108 -3.398
O 0.106 -2.517 -1.451
H -0.300 0.647 5.367
H -3.381 1.233 4.224
H -2.874 -1.157 6.486
H -0.384 -3.629 3.381
H -5.548 -2.046 1.364
H -3.915 -4.830 0.510
H -4.981 -4.413 3.648
H -0.122 3.156 0.956
H 6.274 2.201 -3.449
H 4.924 0.653 -6.149
H 6.197 3.779 -6.441

NC(=O)CC[C@H](Cl)[C@@H]1CO1:

20
NC(=O)CC[C@H](Cl)[C@@H]1CO1
N 1.419 0.806 -4.921
C -0.605 0.494 -3.365
O -2.132 -1.200 -3.658
C -0.923 2.527 -1.365
C -2.517 1.639 0.858
C -1.072 0.115 2.828
Cl 1.119 2.127 4.455
C 0.237 -2.166 1.730
C 2.574 -3.239 2.717
O 2.565 -1.774 0.434
H 1.799 -0.649 -6.083
H 2.902 1.801 -4.286
H 0.914 3.214 -0.733
H -1.868 4.103 -2.300
H -3.366 3.256 1.807
H -4.040 0.454 0.133
H -2.383 -0.534 4.274
H -1.063 -3.401 0.733
H 3.502 -2.338 4.299
H 2.936 -5.232 2.444